Enthalpies of homolysis, calculated (gas phase, 298.15 K, machine-learned potential, ±0.5 kcal/mol)

C=CC1CC(c2ccccc2)CCC1=O

| bond | radicals formed | enthalpy of homolysis (kcal/mol) |
| --- | --- | --- |
| C-H | C=CC1CC(c2cc[c]cc2)CCC1=O + [H] | 113.0 |
| C-H | C=CC1CC(c2c[c]ccc2)CCC1=O + [H] | 112.5 |
| C-H | C=CC1CC(c2[c]cccc2)CCC1=O + [H] | 111.9 |
| C-H | [CH]=CC1CC(c2ccccc2)CCC1=O + [H] | 110.9 |
| C-H | C=[C]C1CC(c2ccccc2)CCC1=O + [H] | 107.9 |
| C-C | C=CC1C[CH]CCC1=O + [c]1ccccc1 | 101.9 |
| C-H | C=CC1[CH]C(c2ccccc2)CCC1=O + [H] | 99.3 |
| C-H | C=CC1CC(c2ccccc2)[CH]CC1=O + [H] | 98.7 |
| C-H | C=CC1CC(c2ccccc2)C[CH]C1=O + [H] | 91.7 |
| C-C | [CH]=C + O=C1[CH]CC(c2ccccc2)CC1 | 91.2 |
| C-H | C=CC1C[C](c2ccccc2)CCC1=O + [H] | 89.0 |
| C-H | C=C[C]1CC(c2ccccc2)CCC1=O + [H] | 78.7 |

C=CC1CCC(=O)C(Br)C1

| bond | radicals formed | enthalpy of homolysis (kcal/mol) |
| --- | --- | --- |
| C-H | [CH]=CC1CCC(=O)C(Br)C1 + [H] | 111.3 |
| C-H | C=[C]C1CCC(=O)C(Br)C1 + [H] | 108.4 |
| C-C | [CH]=C + O=C1CC[CH]CC1Br | 100.4 |
| C-H | C=CC1[CH]CC(=O)C(Br)C1 + [H] | 99.2 |
| C-H | C=CC1[CH]C(Br)C(=O)CC1 + [H] | 95.6 |
| C-H | C=CC1C[CH]C(=O)C(Br)C1 + [H] | 92.4 |
| C-H | C=CC1CCC(=O)[C](Br)C1 + [H] | 89.9 |
| C-H | C=C[C]1CCC(=O)C(Br)C1 + [H] | 85.6 |
| C-Br | C=CC1C[CH]C(=O)CC1 + [Br] | 61.5 |

C=CC1CCC(=O)C(C#N)C1

| bond | radicals formed | enthalpy of homolysis (kcal/mol) |
| --- | --- | --- |
| C-H | [CH]=CC1CCC(=O)C(C#N)C1 + [H] | 111.2 |
| C-C | C=CC1C[CH]C(=O)CC1 + [C]#N | 109.5 |
| C-H | C=[C]C1CCC(=O)C(C#N)C1 + [H] | 108.6 |
| C-H | C=CC1[CH]C(C#N)C(=O)CC1 + [H] | 100.7 |
| C-C | [CH]=C + N#CC1C[CH]CCC1=O | 100.2 |
| C-H | C=CC1[CH]CC(=O)C(C#N)C1 + [H] | 99.4 |
| C-H | C=CC1C[CH]C(=O)C(C#N)C1 + [H] | 92.0 |
| C-H | C=CC1CCC(=O)[C](C#N)C1 + [H] | 87.3 |
| C-H | C=C[C]1CCC(=O)C(C#N)C1 + [H] | 84.6 |